Relaxed molecules, calculated positions (Å). Atoms in no particular order

{"atoms": ["C", "H", "H", "H", "H", "H", "C", "C", "C", "H", "H", "H", "H", "C", "C", "H", "H", "H", "C", "H", "O", "Si", "C", "H", "H", "C", "C", "H", "H", "H"],
 "positions": [[-0.213, -0.729, -0.649], [-2.386, 0.992, 1.228], [0.022, 2.523, -0.288], [-0.138, 0.908, 1.475], [-0.167, -1.558, -1.353], [2.225, -2.084, -1.506], [2.271, -2.57, -0.539], [0.692, 0.216, 1.466], [1.501, -2.01, 0.566], [-3.318, -0.184, 0.308], [2.03, 1.874, 2.087], [-2.909, 0.973, -3.006], [0.798, 0.355, 3.68], [-2.773, 0.758, 0.236], [-0.527, 2.277, -1.197], [1.697, -1.069, 2.986], [-1.231, 3.087, -1.397], [-1.437, 0.124, -3.477], [2.02, 0.814, 1.88], [1.223, -2.683, 1.372], [2.923, -1.806, 0.482], [-1.42, 0.641, -1.051], [0.625, -0.813, 0.401], [2.901, 0.418, 1.403], [-2.726, -0.742, -2.64], [-2.194, 0.209, -2.696], [1.285, -0.085, 2.822], [-3.487, 1.539, -0.034], [0.192, 2.246, -2.018], [2.516, -3.623, -0.542]]}

Bonds of each atom but hydrogen, with their lengths:
C1: H5 1.089, Si22 1.870, C23 1.346
C7: H6 1.083, C9 1.459, O21 1.432, H30 1.081
C8: H4 1.081, C19 1.514, C23 1.482, C27 1.510
C9: C7 1.459, H20 1.086, O21 1.439, C23 1.492
C14: H2 1.090, H10 1.091, Si22 1.871, H28 1.092
C15: H3 1.090, H17 1.092, Si22 1.870, H29 1.092
C19: C8 1.514, H11 1.080, H24 1.077, C27 1.495
O21: C7 1.432, C9 1.439
Si22: C1 1.870, C14 1.871, C15 1.870, C26 1.869
C23: C1 1.346, C8 1.482, C9 1.492
C26: H12 1.091, H18 1.091, Si22 1.869, H25 1.091
C27: C8 1.510, H13 1.080, H16 1.079, C19 1.495

Double bond: C1=C23

SMILES: C[Si](C)(C)/C=C(\C1CC1)[C@H]1CO1

Atoms in the order of the SMILES: C14, Si22, C15, C26, C1, C23, C8, C19, C27, C9, C7, O21

{"atoms": ["O", "F", "O", "C", "C", "C", "C", "H", "H", "C", "H", "H", "F", "H", "F", "H", "C", "H", "O", "C"],
 "positions": [[1.102, 1.467, -1.495], [2.267, 2.006, -3.228], [-1.751, -0.581, -1.23], [1.68, 1.001, -2.613], [-1.072, 0.4, -1.365], [0.235, 1.016, 0.642], [-0.381, -1.174, 1.672], [-1.894, -2.641, 2.308], [-0.142, 0.732, 2.675], [-1.372, -1.738, 2.594], [-1.891, -1.077, 3.275], [0.799, -0.476, -0.807], [0.789, 0.448, -3.45], [0.415, 2.076, 0.754], [2.595, 0.063, -2.359], [-0.213, -1.708, 0.746], [-0.088, 0.267, 1.698], [-1.423, 1.299, -1.899], [0.021, -1.892, 2.847], [0.326, 0.504, -0.765]]}

Bonds of each atom but hydrogen, with their lengths:
O1: C4 1.342, C20 1.436
F2: C4 1.316
O3: C5 1.201
C4: O1 1.342, F2 1.316, F13 1.342, F15 1.335
C5: O3 1.201, H18 1.103, C20 1.525
C6: H14 1.081, C17 1.334, C20 1.500
C7: C10 1.466, H16 1.082, C17 1.471, O19 1.434
C10: C7 1.466, H8 1.082, H11 1.082, O19 1.424
F13: C4 1.342
F15: C4 1.335
C17: C6 1.334, C7 1.471, H9 1.083
O19: C7 1.434, C10 1.424
C20: O1 1.436, C5 1.525, C6 1.500, H12 1.089

Double bonds: O3=C5, C6=C17

SMILES: O=C[C@H](/C=C\[C@@H]1CO1)OC(F)(F)F

Atoms in the order of the SMILES: O3, C5, C20, C6, C17, C7, C10, O19, O1, C4, F13, F15, F2

{"atoms": ["C", "O", "C", "H", "C", "H", "H", "H", "H", "C", "C", "H", "O", "C", "C", "H", "C", "C", "H", "O", "H", "H", "H", "H"],
 "positions": [[-0.137, -0.364, -0.028], [-1.653, -0.413, -2.426], [-0.345, 1.327, 1.805], [-2.231, 1.381, 2.942], [-1.34, -1.463, -1.933], [-1.284, -2.186, 0.046], [2.274, 0.736, 0.874], [2.649, -0.151, -2.07], [0.33, 2.004, 1.3], [2.212, -0.275, -1.091], [-0.609, -1.657, -0.629], [2.399, -1.23, -0.622], [-0.132, 1.241, 3.228], [0.883, 0.383, -0.817], [-1.302, 1.903, 2.752], [2.521, 1.86, -0.539], [-0.652, 0.054, 1.135], [2.135, 0.917, -0.181], [-2.104, -2.446, -3.323], [-1.627, -2.65, -2.509], [-1.372, -0.572, 1.65], [-1.318, 2.975, 2.905], [0.227, -2.329, -0.828], [0.479, 0.956, -1.641]]}

Bonds of each atom but hydrogen, with their lengths:
C1: C11 1.502, C14 1.490, C17 1.339
O2: C5 1.201
C3: H9 1.081, O13 1.441, C15 1.464, C17 1.471
C5: O2 1.201, C11 1.507, O20 1.350
C10: H8 1.079, H12 1.080, C14 1.508, C18 1.502
C11: C1 1.502, C5 1.507, H6 1.091, H23 1.091
O13: C3 1.441, C15 1.426
C14: C1 1.490, C10 1.508, C18 1.502, H24 1.082
C15: C3 1.464, H4 1.082, O13 1.426, H22 1.083
C17: C1 1.339, C3 1.471, H21 1.084
C18: H7 1.079, C10 1.502, C14 1.502, H16 1.080
O20: C5 1.350, H19 0.965

Double bonds: C1=C17, O2=C5

SMILES: O=C(O)C/C(=C/[C@H]1CO1)C1CC1

Atoms in the order of the SMILES: O2, C5, O20, C11, C1, C17, C3, C15, O13, C14, C10, C18

{"atoms": ["H", "H", "N", "H", "O", "H", "C", "F", "C", "H", "C", "H", "C"],
 "positions": [[1.365, 1.621, 1.116], [1.261, -1.057, 0.203], [-1.482, -2.613, 0.324], [-1.205, 0.481, 1.133], [0.694, 1.055, 1.506], [0.817, -1.417, -1.473], [-0.615, -1.945, -0.046], [0.936, 1.099, -1.285], [0.444, -1.056, -0.515], [-0.778, 2.046, 0.427], [-0.415, 1.037, 0.633], [-0.942, 0.385, -1.346], [-0.079, 0.364, -0.678]]}

Bonds of each atom but hydrogen, with their lengths:
N3: C7 1.155
O5: H1 0.961, C11 1.412
C7: N3 1.155, C9 1.460
F8: C13 1.392
C9: H2 1.088, H6 1.090, C7 1.460, C13 1.522
C11: H4 1.088, O5 1.412, H10 1.092, C13 1.511
C13: F8 1.392, C9 1.522, C11 1.511, H12 1.092

Triple bond: N3#C7

SMILES: N#CC[C@H](F)CO

Atoms in the order of the SMILES: N3, C7, C9, C13, F8, C11, O5

{"atoms": ["C", "H", "N", "N", "H", "C", "C", "H", "C", "C", "H", "C", "H", "H", "C", "H", "C", "H", "O", "C", "H", "H", "O", "O", "H", "C", "C", "H"],
 "positions": [[1.223, -0.967, 0.872], [1.388, 1.24, 2.298], [-0.177, -4.231, -0.147], [-0.236, 2.175, 0.454], [2.103, -0.367, 0.675], [0.818, 3.198, -3.407], [0.261, -0.504, 1.765], [1.216, 2.333, -3.929], [-0.865, -1.298, 1.988], [0.377, 0.85, 2.416], [-1.898, -3.121, 1.541], [-0.749, 1.553, -0.521], [-0.07, 3.552, -3.925], [-1.469, 0.741, -0.42], [-0.412, 1.89, -1.94], [-1.125, -4.553, -0.243], [-0.051, -2.978, 0.453], [0.336, -4.333, -1.006], [0.495, 2.854, -2.054], [-1.021, -2.517, 1.347], [0.13, 0.811, 3.475], [-1.631, -0.954, 2.672], [-0.934, 1.314, -2.863], [-1.587, 2.244, 2.301], [1.562, 3.982, -3.335], [1.077, -2.188, 0.226], [-0.601, 1.805, 1.765], [1.842, -2.533, -0.458]]}

Bonds of each atom but hydrogen, with their lengths:
C1: H5 1.083, C7 1.392, C26 1.389
N3: H16 1.006, C17 1.395, H18 1.006
N4: C12 1.265, C27 1.410
C6: H8 1.086, H13 1.087, O19 1.433, H25 1.083
C7: C1 1.392, C9 1.396, C10 1.507
C9: C7 1.396, C20 1.386, H22 1.083
C10: H2 1.090, C7 1.507, H21 1.088, C27 1.514
C12: N4 1.265, H14 1.090, C15 1.497
C15: C12 1.497, O19 1.329, O23 1.207
C17: N3 1.395, C20 1.397, C26 1.396
O19: C6 1.433, C15 1.329
C20: C9 1.386, H11 1.082, C17 1.397
O23: C15 1.207
O24: C27 1.205
C26: C1 1.389, C17 1.396, H28 1.083
C27: N4 1.410, C10 1.514, O24 1.205

Double bonds: N4=C12, C15=O23, O24=C27
Aromatic bonds: C1:C7, C1:C26, C7:C9, C9:C20, C17:C20, C17:C26

SMILES: COC(=O)/C=N/C(=O)Cc1ccc(N)cc1

Atoms in the order of the SMILES: C6, O19, C15, O23, C12, N4, C27, O24, C10, C7, C9, C20, C17, N3, C26, C1

{"atoms": ["C", "O", "S", "C", "H", "H", "O", "C", "H", "H", "H", "O", "C", "C", "H", "H", "H", "H", "C", "H", "C"],
 "positions": [[0.215, -0.479, 1.32], [-0.005, 2.099, -2.654], [0.331, -1.628, 2.654], [1.36, 0.767, -0.508], [-1.386, 1.587, -1.117], [-1.496, -2.474, 3.867], [-0.842, -0.048, 0.92], [0.746, -0.044, -1.627], [2.102, 0.473, 1.501], [2.323, 1.13, -0.875], [2.117, -0.981, 0.512], [0.913, -1.239, -1.727], [-1.207, 1.499, -2.18], [1.553, -0.076, 0.736], [-2.062, 1.609, -2.834], [-1.961, -2.137, 2.18], [-1.813, -0.803, 3.342], [-0.141, 0.193, -3.609], [-0.084, 0.675, -2.641], [0.755, 1.647, -0.307], [-1.419, -1.769, 3.045]]}

Bonds of each atom but hydrogen, with their lengths:
C1: S3 1.764, O7 1.210, C14 1.514
O2: C13 1.425, C19 1.426
S3: C1 1.764, C21 1.799
C4: C8 1.512, H10 1.093, C14 1.515, H20 1.087
O7: C1 1.210
C8: C4 1.512, O12 1.211, C19 1.495
O12: C8 1.211
C13: O2 1.425, H5 1.082, H15 1.082, C19 1.467
C14: C1 1.514, C4 1.515, H9 1.090, H11 1.090
C19: O2 1.426, C8 1.495, C13 1.467, H18 1.083
C21: S3 1.799, H6 1.086, H16 1.085, H17 1.085

Double bonds: C1=O7, C8=O12

SMILES: CSC(=O)CCC(=O)[C@H]1CO1

Atoms in the order of the SMILES: C21, S3, C1, O7, C14, C4, C8, O12, C19, C13, O2

{"atoms": ["C", "H", "H", "C", "H", "H", "C", "C", "C", "C", "O", "H", "H", "F", "H", "H", "C", "C", "C", "H"],
 "positions": [[-0.414, -1.572, -2.815], [-2.237, 0.854, 0.218], [3.041, 0.04, 1.576], [-1.701, -1.334, -3.166], [0.385, -2.127, -3.27], [-2.196, -1.695, -4.049], [-1.265, 0.427, 0.011], [-2.245, -0.521, -2.128], [-0.28, 0.658, 0.907], [-1.245, -0.32, -1.219], [-0.115, -0.965, -1.635], [-0.559, 1.252, 1.766], [1.382, -0.325, -0.071], [2.805, 2.103, 3.204], [0.875, 1.548, 3.179], [2.018, 0.398, 3.896], [1.097, 0.211, 0.821], [1.856, 1.092, 3.07], [2.04, 0.411, 1.76], [-3.245, -0.129, -2.056]]}

Bonds of each atom but hydrogen, with their lengths:
C1: C4 1.355, H5 1.074, O11 1.360
C4: C1 1.355, H6 1.075, C8 1.426
C7: H2 1.082, C9 1.351, C10 1.439
C8: C4 1.426, C10 1.366, H20 1.076
C9: C7 1.351, H12 1.081, C17 1.450
C10: C7 1.439, C8 1.366, O11 1.366
O11: C1 1.360, C10 1.366
F14: C18 1.393
C17: C9 1.450, H13 1.079, C19 1.346
C18: F14 1.393, H15 1.087, H16 1.091, C19 1.488
C19: H3 1.083, C17 1.346, C18 1.488

Double bonds: C7=C9, C17=C19
Aromatic bonds: C1:C4, C1:O11, C4:C8, C8:C10, C10:O11

SMILES: FC/C=C\C=C/c1ccco1

Atoms in the order of the SMILES: F14, C18, C19, C17, C9, C7, C10, C8, C4, C1, O11

{"atoms": ["H", "H", "S", "C", "H", "H", "H", "C", "C", "C", "C", "O", "H", "O", "H", "O", "O", "H", "O", "H", "C", "H", "C", "H", "H", "H", "H", "C"],
 "positions": [[1.846, 2.631, -0.39], [1.177, -3.114, -0.065], [-2.159, -0.193, 0.235], [1.403, 1.351, -2.042], [1.538, 0.355, -2.446], [2.995, 1.311, -0.618], [-2.988, 1.212, 1.857], [-2.26, 0.403, 1.891], [0.331, -1.375, 0.873], [1.938, 1.581, -0.654], [1.098, -2.679, 0.93], [1.051, -0.5, -0.007], [2.099, -2.507, 1.315], [0.882, 1.193, 1.474], [-1.288, 0.779, 2.197], [-3.444, -0.705, -0.143], [-1.536, 0.822, -0.567], [-1.594, -2.346, 0.924], [1.666, 2.403, -2.969], [-0.115, 2.927, -1.916], [1.225, 0.778, 0.397], [-1.027, -1.956, -0.705], [-1.07, -1.601, 0.326], [-0.34, 1.762, -3.318], [0.291, -0.913, 1.859], [-2.621, -0.393, 2.537], [0.591, -3.389, 1.582], [0.311, 2.164, -2.555]]}

Bonds of each atom but hydrogen, with their lengths:
S3: C8 1.763, O16 1.434, O17 1.436, C23 1.782
C4: H5 1.083, C10 1.505, O19 1.427, C28 1.455
C8: S3 1.763, H7 1.089, H15 1.086, H26 1.087
C9: C11 1.514, O12 1.435, C23 1.521, H25 1.090
C10: H1 1.087, C4 1.505, H6 1.092, C21 1.503
C11: H2 1.089, C9 1.514, H13 1.086, H27 1.089
O12: C9 1.435, C21 1.352
O14: C21 1.204
O16: S3 1.434
O17: S3 1.436
O19: C4 1.427, C28 1.437
C21: C10 1.503, O12 1.352, O14 1.204
C23: S3 1.782, C9 1.521, H18 1.090, H22 1.091
C28: C4 1.455, O19 1.437, H20 1.083, H24 1.081

Double bonds: S3=O16, S3=O17, O14=C21

SMILES: C[C@H](CS(C)(=O)=O)OC(=O)C[C@H]1CO1

Atoms in the order of the SMILES: C11, C9, C23, S3, C8, O17, O16, O12, C21, O14, C10, C4, C28, O19